Computed forces (eV/Å, ±0.009) and positions (Å), a distorted molecule. Atoms in the order of the SMILES, hydrogens last

C=CC[C@H]1NC(=O)[C@@H]1[C@H]1CO1

Energy above the relaxed shape: 0.447 eV

{"atoms": ["C", "C", "C", "C", "N", "C", "O", "C", "C", "C", "O", "H", "H", "H", "H", "H", "H", "H", "H", "H", "H", "H"],
 "forces": [[-0.754, 0.703, 0.731], [-0.75, -0.706, -0.54], [0.712, 2.135, 0.507], [-1.28, -1.666, -0.946], [0.483, 1.478, 1.025], [2.166, 0.088, 1.927], [-2.262, -0.562, -2.072], [1.019, 0.196, -1.193], [-1.06, -0.589, 0.48], [2.038, 3.129, -1.488], [0.258, -0.652, 0.226], [0.079, -0.643, -0.35], [0.574, 0.083, -0.154], [0.604, 0.09, 0.019], [0.875, -0.654, 0.158], [-1.215, -0.546, -0.044], [0.385, 0.503, 0.044], [-0.012, -0.253, -0.241], [0.011, -0.274, 0.328], [-0.138, -0.187, -0.037], [-0.564, -0.137, 0.884], [-1.171, -1.536, 0.735]],
 "positions": [[1.059, -2.17, -2.822], [-0.015, -1.629, -2.236], [-0.042, -0.309, -1.583], [-0.234, -0.412, -0.063], [0.844, -1.128, 0.613], [1.201, -0.037, 1.38], [2.106, 0.163, 2.213], [0.041, 0.813, 0.813], [-0.999, 1.21, 1.752], [-1.131, 2.522, 2.286], [-2.035, 2.12, 1.264], [1.015, -3.124, -3.281], [1.971, -1.616, -2.802], [-0.987, -2.152, -2.258], [-0.88, 0.346, -1.962], [0.952, 0.23, -1.735], [-1.207, -0.921, 0.122], [1.316, -2.002, 0.494], [0.375, 1.673, 0.209], [-1.394, 0.414, 2.369], [-1.519, 2.747, 3.242], [-0.394, 3.343, 1.915]]}